# Calculated heats of reaction (isolated molecules, 298.15 K, machine-learned potential, ±0.018 eV)

reaction,type,reaction enthalpy (eV),Gibbs energy of reaction (eV)
CCCCc1ccco1 + nitric acid (O[N+](=O)[O-]) ⇌ CCCCc1occc1[N+](=O)[O-] + water (O),nitration of the aromatic ring with nitric acid,-1.268,-1.193
CCCCc1ccco1 + nitric acid (O[N+](=O)[O-]) ⇌ CCCCc1ccc([N+](=O)[O-])o1 + water (O),nitration of the aromatic ring with nitric acid,-1.166,-1.090
CCCCl + methane (C) ⇌ propane (CCC) + chloromethane (CCl),exchange of groups with methane,0.211,0.175
CCCCl + water (O) ⇌ 1-propanol (CCCO) + hydrogen chloride (Cl),exchange of chlorine for hydroxyl,0.291,0.308
CCCF + chlorine (ClCl) ⇌ CC(Cl)CF + hydrogen chloride (Cl),chlorination of a saturated carbon,-1.319,-1.293
CCCF + methane (C) ⇌ ethane (CC) + CCF,exchange of groups with methane,0.109,0.076
CCCN + chlorine (ClCl) ⇌ NCCCCl + hydrogen chloride (Cl),chlorination of a saturated carbon,-1.277,-1.254
CCCN + methane (C) ⇌ ethane (CC) + ethylamine (CCN),exchange of groups with methane,0.114,0.084